Distorted molecules, calculated positions (Å) and forces (eV/Å, ±0.009). Atoms in the order of the SMILES, hydrogens last

N#Cc1ccc(C/C=C/S)cc1

Energy above the relaxed shape: 7.388 eV

{"atoms": ["N", "C", "C", "C", "C", "C", "C", "C", "C", "S", "C", "C", "H", "H", "H", "H", "H", "H", "H", "H", "H"],
 "positions": [[1.152, -4.601, 2.391], [0.919, -3.567, 1.76], [0.366, -2.632, 1.247], [-0.827, -1.985, 1.526], [-1.467, -1.021, 0.817], [-0.709, -0.284, 0.127], [-1.272, 1.14, -0.681], [-0.169, 2.206, -0.685], [0.212, 2.765, -1.71], [1.566, 4.053, -1.83], [0.744, -0.547, -0.27], [1.165, -1.726, 0.349], [-1.346, -2.422, 2.527], [-2.522, -0.512, 1.033], [-2.234, 1.24, -0.241], [-1.477, 0.757, -1.687], [0.085, 2.589, 0.196], [0.057, 2.374, -2.719], [1.584, 4.365, -0.698], [1.18, -0.196, -0.976], [2.094, -2.265, -0.33]],
 "forces": [[-0.478, 4.636, -2.986], [6.133, -16.526, 9.858], [-4.199, 15.398, -8.191], [-2.177, -4.981, 5.377], [-5.101, 0.404, 3.375], [5.922, 7.722, -7.982], [2.246, -3.687, 0.499], [-5.537, -4.447, 3.473], [4.647, 3.625, -7.38], [-1.405, -2.755, -6.335], [-8.802, -6.983, 11.363], [2.421, -2.383, -4.054], [0.782, 0.874, -2.583], [2.134, -1.947, -0.052], [-0.596, 1.256, 0.634], [0.244, 0.334, -0.038], [1.097, 1.187, 3.793], [-0.403, 0.348, 0.273], [0.03, 1.685, 6.483], [5.18, 4.808, -8.158], [-2.137, 1.43, 2.633]]}

C[C@@H](O)[C@H](O)C(F)(F)F

Energy above the relaxed shape: 0.994 eV

{"atoms": ["C", "C", "O", "C", "O", "C", "F", "F", "F", "H", "H", "H", "H", "H", "H", "H"],
 "positions": [[-1.866, 0.527, 0.381], [-0.379, 0.229, 0.626], [-0.357, -1.079, 1.251], [0.263, 0.072, -0.804], [-0.058, -1.208, -1.343], [1.854, 0.136, -0.585], [2.384, -0.053, -1.796], [2.195, 1.291, -0.13], [2.25, -0.836, 0.205], [-2.372, -0.221, -0.154], [-2.371, 0.575, 1.365], [-1.951, 1.517, -0.089], [0.065, 1.032, 1.093], [0.599, -1.201, 1.577], [-0.029, 0.908, -1.405], [-0.15, -1.731, -0.658]],
 "forces": [[0.609, 1.533, 2.103], [-2.628, -2.838, -3.432], [2.786, 1.027, 1.091], [1.838, -1.523, 2.487], [0.851, 5.608, -5.441], [-3.995, -1.059, -2.925], [0.934, 0.071, 0.08], [1.043, 1.506, 0.921], [0.804, -0.425, 0.783], [-0.297, -0.943, -1.027], [0.23, 0.135, -0.436], [-0.156, -0.411, 0.003], [1.168, 1.343, 1.735], [-2.256, 0.043, -0.631], [-0.098, 0.098, -0.734], [-0.834, -4.165, 5.425]]}

C=C(CC#N)CO/C=C/NC(C)=O

Energy above the relaxed shape: 11.727 eV

{"atoms": ["C", "C", "C", "C", "N", "C", "O", "C", "C", "N", "C", "C", "O", "H", "H", "H", "H", "H", "H", "H", "H", "H", "H", "H", "H"],
 "positions": [[-0.574, 2.031, -1.646], [-1.424, 1.396, -1.102], [-2.515, 0.412, -1.858], [-2.293, 0.183, -3.021], [-2.146, 0.238, -4.28], [-1.622, 1.725, 0.551], [-1.911, 0.238, 1.168], [-0.983, -0.233, 1.426], [0.323, -0.33, 1.123], [1.246, -1.29, 1.246], [2.598, -0.997, 1.061], [3.563, -2.313, 1.329], [2.891, -0.095, 0.293], [0.164, 2.537, -1.192], [-0.126, 1.936, -2.674], [-3.43, 0.654, -1.423], [-2.294, -0.692, -1.142], [-2.525, 2.245, 0.672], [-0.832, 2.019, 0.943], [-1.243, -1.256, 2.059], [0.808, 0.543, 0.54], [1.205, -2.015, 2.021], [4.307, -1.884, 1.81], [2.993, -2.832, 1.909], [3.867, -2.646, 0.53]],
 "forces": [[8.047, 3.565, -8.127], [-9.295, -5.162, 6.711], [1.57, -0.072, 18.577], [2.927, -1.293, -23.03], [-0.709, -0.747, 8.148], [-7.361, -6.683, -7.234], [-21.111, 16.407, -6.875], [21.192, -18.403, 8.539], [-0.618, 6.107, -2.888], [2.52, -3.823, 4.019], [0.016, -2.075, -3.261], [-4.529, 8.066, 3.13], [0.902, 0.326, 1.085], [1.957, 2.153, 2.449], [-1.634, -0.259, 0.397], [-1.897, 0.551, -0.109], [-0.513, 2.652, -1.913], [-0.916, 0.636, 0.577], [7.068, 2.801, 3.596], [0.561, 1.466, -0.796], [-0.871, -1.395, 0.771], [-0.796, 1.292, -1.396], [3.738, 1.514, 2.581], [-2.747, -3.985, 3.263], [2.495, -3.64, -8.211]]}

C#CC[C@@H]1C(=O)N[C@H]1NC(C)=O

Energy above the relaxed shape: 0.726 eV

{"atoms": ["C", "C", "C", "C", "C", "O", "N", "C", "N", "C", "C", "O", "H", "H", "H", "H", "H", "H", "H", "H", "H", "H"],
 "positions": [[3.077, 0.991, 1.617], [2.229, 0.178, 1.886], [1.17, -0.788, 2.172], [-0.122, -0.423, 1.462], [-1.22, -1.504, 1.503], [-1.782, -2.11, 2.376], [-1.326, -1.623, 0.06], [-0.167, -0.617, -0.07], [-0.48, 0.553, -0.837], [-0.74, 0.425, -2.166], [-1.015, 1.7, -2.917], [-0.723, -0.67, -2.701], [3.837, 1.698, 1.393], [0.985, -0.836, 3.245], [1.491, -1.784, 1.862], [-0.483, 0.555, 1.779], [-1.713, -2.181, -0.509], [0.712, -1.104, -0.491], [-0.573, 1.441, -0.38], [-0.104, 1.998, -3.435], [-1.327, 2.511, -2.264], [-1.781, 1.51, -3.663]],
 "forces": [[-0.005, -0.002, 0.002], [-0.028, 0.003, -0.003], [0.008, -0.095, -0.027], [-0.7, -0.567, -0.828], [-1.02, -1.188, -1.706], [0.31, 0.368, -0.088], [5.764, 7.607, 8.493], [-0.854, -0.818, -0.711], [0.075, -0.086, 0.161], [-0.019, -0.076, -0.082], [-0.009, -0.014, -0.008], [0.019, 0.069, 0.006], [0.005, 0.005, -0.002], [-0.004, 0.011, 0.005], [-0.004, 0.012, 0.003], [-0.047, -0.035, -0.011], [-3.465, -5.222, -5.254], [-0.004, 0.013, 0.034], [-0.023, -0.005, 0.003], [0.004, 0.005, -0.001], [-0.003, 0.02, 0.008], [0.001, -0.002, 0.01]]}